# Computed reaction energies (gas phase, 298.15 K, from a machine-learned potential, ±0.03 eV)

reaction: reaction enthalpy (eV), Gibbs energy of reaction (eV), log10 K
- [N-]=[N+]=NC1CCCC(F)C1Cl + hydrogen chloride (Cl) = [N-]=[N+]=NC1CCCC(F)C1 + chlorine (ClCl): 1.234, 1.201, -20.3
- FC1CCCC(n2ccnn2)C1 = [N-]=[N+]=NC1CCCC(F)C1 + acetylene (C#C): 2.864, 2.314, -39.1
- NC1CCCC(F)C1 + nitrogen (N#N) = [N-]=[N+]=NC1CCCC(F)C1 + hydrogen ([H][H]): 3.290, 3.366, -56.9
- [N-]=[N+]=NC1CCC(Cl)C(F)C1 + hydrogen chloride (Cl) = [N-]=[N+]=NC1CCCC(F)C1 + chlorine (ClCl): 1.254, 1.226, -20.7